**Bond lengths and angles, computed (gas phase, atoms numbered as in the SMILES, hydrogens last)**

COc1ccc(C[C@@](O)(Br)OC)cc1:

bond,length (Å)
C1-O2,1.415
O2-C3,1.358
C3:C4,1.395
C4:C5,1.385
C5:C6,1.400
C6-C7,1.501
C7-C8,1.524
C8-O9,1.370
C8-Br10,2.065
C8-O11,1.349
O11-C12,1.428
C6:C13,1.390
C13:C14,1.393
C14:C3,1.392

angle,value (degrees)
C1-O2-C3,116.9
O2-C3-C4,115.9
O2-C3-C14,124.4
C4-C3-C14,119.7
C3-C4-C5,119.9
C4-C5-C6,121.3
C5-C6-C7,120.5
C5-C6-C13,118.0
C7-C6-C13,121.5
C6-C7-C8,114.0
C7-C8-O9,114.7
C7-C8-Br10,107.0
C7-C8-O11,108.6
O9-C8-Br10,106.9

COc1ccc(C[C@@](O)(NC(C)=O)OC)cc1:

bond,length (Å)
C1-O2,1.414
O2-C3,1.359
C3:C4,1.394
C4:C5,1.386
C5:C6,1.399
C6-C7,1.503
C7-C8,1.528
C8-O9,1.379
C8-N10,1.465
N10-C11,1.352
C11-C12,1.506
C11=O13,1.229
C8-O14,1.404
O14-C15,1.417
C6:C16,1.392
C16:C17,1.393
C17:C3,1.393

angle,value (degrees)
C1-O2-C3,116.9
O2-C3-C4,115.9
O2-C3-C17,124.5
C4-C3-C17,119.6
C3-C4-C5,119.9
C4-C5-C6,121.5
C5-C6-C7,120.5
C5-C6-C16,117.8
C7-C6-C16,121.7
C6-C7-C8,114.1
C7-C8-O9,108.4
C7-C8-N10,109.3
C7-C8-O14,105.8
O9-C8-N10,110.5

COc1ccc(C[C@@](O)(OC)B(O)O)cc1:

bond,length (Å)
C1-O2,1.414
O2-C3,1.360
C3:C4,1.394
C4:C5,1.386
C5:C6,1.399
C6-C7,1.504
C7-C8,1.535
C8-O9,1.421
C8-O10,1.412
O10-C11,1.415
C8-B12,1.603
B12-O13,1.357
B12-O14,1.356
C6:C15,1.392
C15:C16,1.393
C16:C3,1.393

angle,value (degrees)
C1-O2-C3,116.9
O2-C3-C4,115.9
O2-C3-C16,124.5
C4-C3-C16,119.7
C3-C4-C5,119.9
C4-C5-C6,121.4
C5-C6-C7,120.6
C5-C6-C15,117.9
C7-C6-C15,121.5
C6-C7-C8,112.6
C7-C8-O9,110.9
C7-C8-O10,105.6
C7-C8-B12,110.9
O9-C8-O10,110.7